**Effects of one substituent (calculated, gas phase, 298.15 K, ±2 kJ/mol)**

Bond dissociation enthalpy

substituent: molecule, product, bond dissociation enthalpy (kJ/mol)
tert-butyl: CC(C)(C)C1CCN(C=O)CC1, CC(C)(C)C1C[CH]N(C=O)CC1 + [H], 391.0
methoxycarbonyl: COC(=O)C1CCN(C=O)CC1, COC(=O)C1C[CH]N(C=O)CC1 + [H], 391.1
amino: NC1CCN(C=O)CC1, NC1C[CH]N(C=O)CC1 + [H], 391.2
ethyl: CCC1CCN(C=O)CC1, CCC1C[CH]N(C=O)CC1 + [H], 391.2
formyl: O=CC1CCN(C=O)CC1, O=CC1C[CH]N(C=O)CC1 + [H], 391.4
hydroxymethyl: O=CN1CCC(CO)CC1, O=CN1[CH]CC(CO)CC1 + [H], 391.4
hydroxy: O=CN1CCC(O)CC1, O=CN1[CH]CC(O)CC1 + [H], 391.8
cyclopropyl: O=CN1CCC(C2CC2)CC1, O=CN1[CH]CC(C2CC2)CC1 + [H], 391.8
vinyl: C=CC1CCN(C=O)CC1, C=CC1C[CH]N(C=O)CC1 + [H], 391.9
methylthio: CSC1CCN(C=O)CC1, CSC1C[CH]N(C=O)CC1 + [H], 392.9
trifluoromethyl: O=CN1CCC(C(F)(F)F)CC1, O=CN1[CH]CC(C(F)(F)F)CC1 + [H], 393.0
fluoro: O=CN1CCC(F)CC1, O=CN1[CH]CC(F)CC1 + [H], 393.2
acetamido: CC(=O)NC1CCN(C=O)CC1, CC(=O)NC1C[CH]N(C=O)CC1 + [H], 393.3
nitro: O=CN1CCC([N+](=O)[O-])CC1, O=CN1[CH]CC([N+](=O)[O-])CC1 + [H], 393.3
chloro: O=CN1CCC(Cl)CC1, O=CN1[CH]CC(Cl)CC1 + [H], 393.8
aminomethyl: NCC1CCN(C=O)CC1, NCC1C[CH]N(C=O)CC1 + [H], 393.9
cyano: N#CC1CCN(C=O)CC1, N#CC1C[CH]N(C=O)CC1 + [H], 393.9
mercapto: O=CN1CCC(S)CC1, O=CN1[CH]CC(S)CC1 + [H], 394.1
acetyl: CC(=O)C1CCN(C=O)CC1, CC(=O)C1C[CH]N(C=O)CC1 + [H], 395.6
H: O=CN1CCCCC1, O=CN1[CH]CCCC1 + [H], 402.7

Hydration of the carbonyl group with O

substituent: molecule, product, reaction enthalpy (kJ/mol)
cyano: N#CC(=O)CCC(=O)O, N#CC(O)(O)CCC(=O)O, -36.1
cyanomethyl: N#CCC(=O)CCC(=O)O, N#CCC(O)(O)CCC(=O)O, -32.9
H: O=CCCC(=O)O, O=C(O)CCC(O)O, -32.4
carboxy: O=C(O)CCC(=O)C(=O)O, O=C(O)CCC(O)(O)C(=O)O, -31.3
propargyl: C#CCC(=O)CCC(=O)O, C#CCC(O)(O)CCC(=O)O, -29.5
4-(trifluoromethyl)phenyl: O=C(O)CCC(=O)c1ccc(C(F)(F)F)cc1, O=C(O)CCC(O)(O)c1ccc(C(F)(F)F)cc1, -23.0
oxiranyl: O=C(O)CCC(=O)C1CO1, O=C(O)CCC(O)(O)C1CO1, -21.0
ethynyl: C#CC(=O)CCC(=O)O, C#CC(O)(O)CCC(=O)O, -20.8
dimethylphosphino: CP(C)C(=O)CCC(=O)O, CP(C)C(O)(O)CCC(=O)O, -14.3

Proton affinity

substituent: molecule, product, proton affinity (kJ/mol)
trifluoromethyl: CC(=O)NC1CN(C(F)(F)F)CCO1, CC(=O)NC1C[NH+](C(F)(F)F)CCO1, 911.8
ethynyl: C#CN1CCOC(NC(C)=O)C1, C#C[NH+]1CCOC(NC(C)=O)C1, 929.0
chloro: CC(=O)NC1CN(Cl)CCO1, CC(=O)NC1C[NH+](Cl)CCO1, 936.8
methylthio: CSN1CCOC(NC(C)=O)C1, CS[NH+]1CCOC(NC(C)=O)C1, 947.7
hydroxy: CC(=O)NC1CN(O)CCO1, CC(=O)NC1C[NH+](O)CCO1, 951.6
methoxy: CON1CCOC(NC(C)=O)C1, CO[NH+]1CCOC(NC(C)=O)C1, 951.8
acetamido: CC(=O)NC1CN(NC(C)=O)CCO1, CC(=O)NC1C[NH+](NC(C)=O)CCO1, 961.7
vinyl: C=CN1CCOC(NC(C)=O)C1, C=C[NH+]1CCOC(NC(C)=O)C1, 967.2
amino: CC(=O)NC1CN(N)CCO1, CC(=O)NC1C[NH+](N)CCO1, 974.4
H: CC(=O)NC1CNCCO1, CC(=O)NC1C[NH2+]CCO1, 980.2
hydroxymethyl: CC(=O)NC1CN(CO)CCO1, CC(=O)NC1C[NH+](CO)CCO1, 981.9
phenyl: CC(=O)NC1CN(c2ccccc2)CCO1, CC(=O)NC1C[NH+](c2ccccc2)CCO1, 989.7
dimethylamino: CC(=O)NC1CN(N(C)C)CCO1, CC(=O)NC1C[NH+](N(C)C)CCO1, 990.5
cyclopropyl: CC(=O)NC1CN(C2CC2)CCO1, CC(=O)NC1C[NH+](C2CC2)CCO1, 994.1
methyl: CC(=O)NC1CN(C)CCO1, CC(=O)NC1C[NH+](C)CCO1, 994.9
aminomethyl: CC(=O)NC1CN(CN)CCO1, CC(=O)NC1C[NH+](CN)CCO1, 998.2
ethyl: CCN1CCOC(NC(C)=O)C1, CC[NH+]1CCOC(NC(C)=O)C1, 999.7
benzyl: CC(=O)NC1CN(Cc2ccccc2)CCO1, CC(=O)NC1C[NH+](Cc2ccccc2)CCO1, 1005.1
tert-butyl: CC(=O)NC1CN(C(C)(C)C)CCO1, CC(=O)NC1C[NH+](C(C)(C)C)CCO1, 1005.4